Calculated heats of reaction (isolated molecules, 298.15 K, from a machine-learned potential, ±0.8 kcal/mol):

| reaction | reaction enthalpy (kcal/mol) | ΔG (kcal/mol) |
| --- | --- | --- |
| CC(C)(C)c1ccc(C#N)o1 + O[N+](=O)[O-] = CC(C)(C)c1oc(C#N)cc1[N+](=O)[O-] + O | -22.5 | -20.6 |
| CC(C)(C)c1ccc(C#N)o1 + C = C#N + Cc1ccc(C(C)(C)C)o1 | 5.2 | 4.6 |
| CC(C)(C)c1ccc(C#N)o1 + O = CC(C)(C)c1ccc(C(N)=O)o1 | -21.4 | -10.6 |
| CC(C)(C)c1ccc(C#N)o1 + ClCl = CC(C)(C)c1oc(C#N)cc1Cl + Cl | -23.8 | -23.1 |
| CC(C)(C)c1ccc(C#N)o1 + C = CC(C)C + Cc1ccc(C#N)o1 | 4.7 | 2.6 |
| CC(C)(C)c1ccc(C#N)o1 + ClCl = CC(C)(CCl)c1ccc(C#N)o1 + Cl | -27.9 | -27.3 |
| CC(C)(C)c1ccc(C#N)o1 + O[N+](=O)[O-] = CC(C)(C)c1cc([N+](=O)[O-])c(C#N)o1 + O | -23.0 | -21.7 |
| CC(C)(C)c1ccc(C#N)o1 + ClCl = CC(C)(C)c1cc(Cl)c(C#N)o1 + Cl | -25.4 | -24.9 |
| Fc1ccc(F)cc1 + O[N+](=O)[O-] = O=[N+]([O-])c1cc(F)ccc1F + O | -21.8 | -21.4 |
| Fc1ccc(F)cc1 + ClCl = Fc1ccc(F)c(Cl)c1 + Cl | -26.0 | -26.3 |
| NC(=O)Cc1ccc(F)cc1 + C = CC(N)=O + Cc1ccc(F)cc1 | 1.9 | -2.0 |
| NC(=O)Cc1ccc(F)cc1 + ClCl = NC(=O)C(Cl)c1ccc(F)cc1 + Cl | -27.6 | -26.8 |
| NC(=O)Cc1ccc(F)cc1 + O[N+](=O)[O-] = NC(=O)Cc1ccc(F)c([N+](=O)[O-])c1 + O | -23.5 | -22.1 |
| NC(=O)Cc1ccc(F)cc1 + ClCl = NC(=O)Cc1ccc(F)c(Cl)c1 + Cl | -26.7 | -26.1 |
| NC(=O)Cc1ccc(F)cc1 + ClCl = NC(=O)Cc1ccc(F)cc1Cl + Cl | -29.8 | -29.0 |
| NC(=O)Cc1ccc(F)cc1 + C = CCc1ccc(F)cc1 + NC=O | 7.8 | 5.4 |
| NC(=O)Cc1ccc(F)cc1 + O = N + O=C(O)Cc1ccc(F)cc1 | 1.2 | 1.3 |
| NC(=O)Cc1ccc(F)cc1 + O[N+](=O)[O-] = NC(=O)Cc1ccc(F)cc1[N+](=O)[O-] + O | -29.0 | -26.9 |
| CS(=O)(=O)CC(=O)C=C(O)c1ccc(N)cc1 + Cl = CS(=O)(=O)CC(=O)C(Cl)C(O)c1ccc(N)cc1 | 8.4 | 18.5 |
| CS(=O)(=O)CC(=O)C=C(O)c1ccc(N)cc1 + O[N+](=O)[O-] = CS(=O)(=O)CC(=O)C=C(O)c1ccc(N)cc1[N+](=O)[O-] + O | -23.3 | -21.3 |
| CS(=O)(=O)CC(=O)C=C(O)c1ccc(N)cc1 + O = CS(=O)(=O)CC(O)(O)C=C(O)c1ccc(N)cc1 | 2.1 | 14.1 |
| CS(=O)(=O)CC(=O)C=C(O)c1ccc(N)cc1 + Br = CS(=O)(=O)CC(=O)C(Br)C(O)c1ccc(N)cc1 | 4.7 | 15.5 |
| CS(=O)(=O)CC(=O)C=C(O)c1ccc(N)cc1 + ClCl = CS(=O)(=O)CC(=O)C=C(O)c1ccc(N)cc1Cl + Cl | -25.1 | -24.1 |
| CS(=O)(=O)CC(=O)C=C(O)c1ccc(N)cc1 + Cl = CS(=O)(=O)CC(=O)CC(O)(Cl)c1ccc(N)cc1 | 0.4 | 11.5 |
| CS(=O)(=O)CC(=O)C=C(O)c1ccc(N)cc1 + C#N = CS(=O)(=O)CC(O)(C#N)C=C(O)c1ccc(N)cc1 | 0.8 | 12.5 |
| CS(=O)(=O)CC(=O)C=C(O)c1ccc(N)cc1 + ClCl = CS(=O)(=O)C(Cl)C(=O)C=C(O)c1ccc(N)cc1 + Cl | -22.8 | -22.1 |
| C1=CN(Cc2ccccc2)C=CN1 + O = OC1CN(Cc2ccccc2)C=CN1 | -15.5 | -3.4 |
| C1=CN(Cc2ccccc2)C=CN1 + ClCl = Clc1cccc(CN2C=CNC=C2)c1 + Cl | -29.6 | -28.9 |
| C1=CN(Cc2ccccc2)C=CN1 + O[N+](=O)[O-] = O=[N+]([O-])c1cccc(CN2C=CNC=C2)c1 + O | -30.9 | -28.8 |
| C1=CN(Cc2ccccc2)C=CN1 + ClCl = Clc1ccc(CN2C=CNC=C2)cc1 + Cl | -29.0 | -28.4 |
| C1=CN(Cc2ccccc2)C=CN1 + [H][H] = C1=CN(Cc2ccccc2)CCN1 | -26.3 | -17.1 |
| C1=CN(Cc2ccccc2)C=CN1 + Cl = ClC1CN(Cc2ccccc2)C=CN1 | -16.7 | -5.3 |
| C1=CN(Cc2ccccc2)C=CN1 + Cl = ClC1CNC=CN1Cc1ccccc1 | -18.6 | -7.1 |
| C1=CN(Cc2ccccc2)C=CN1 + Br = BrC1CNC=CN1Cc1ccccc1 | -21.7 | -10.2 |
| O=C(O)c1cc([N+](=O)[O-])no1 + CO = COC(=O)c1cc([N+](=O)[O-])no1 + O | -6.0 | -4.8 |
| O=C(O)c1cc([N+](=O)[O-])no1 + 3 [H][H] = Nc1cc(C(=O)O)on1 + 2 O | -121.9 | -118.5 |
| O=C(O)c1cc([N+](=O)[O-])no1 = O=[N+]([O-])c1ccon1 + O=C=O | -9.7 | -20.3 |
| O=C(O)c1cc([N+](=O)[O-])no1 + C = Cc1cc([N+](=O)[O-])no1 + O=CO | -0.1 | -2.4 |
| O=C(O)c1cc([N+](=O)[O-])no1 + O[N+](=O)[O-] = O=C(O)c1onc([N+](=O)[O-])c1[N+](=O)[O-] + O | -11.6 | -10.3 |
| O=C(O)c1cc([N+](=O)[O-])no1 + ClCl = O=C(O)c1onc([N+](=O)[O-])c1Cl + Cl | -19.5 | -18.9 |
| O=C(O)c1cc([N+](=O)[O-])no1 + CN = CNC(=O)c1cc([N+](=O)[O-])no1 + O | -11.3 | -10.8 |
| CP(C)C=CC(=O)OCB(O)O + Cl = CP(C)CC(Cl)C(=O)OCB(O)O | -12.0 | -0.7 |
| CP(C)C=CC(=O)OCB(O)O + [H][H] = CP(C)CCC(=O)OCB(O)O | -26.9 | -18.4 |
| CP(C)C=CC(=O)OCB(O)O + BrBr = CP(C)C(Br)C(Br)C(=O)OCB(O)O | -22.9 | -11.4 |
| CP(C)C=CC(=O)OCB(O)O + C = CC=CP(C)C + O=COCB(O)O | 9.7 | 6.7 |
| CP(C)C=CC(=O)OCB(O)O + ClCl = CP(C)C=CC(=O)OC(Cl)B(O)O + Cl | -28.4 | -27.9 |
| CP(C)C=CC(=O)OCB(O)O + ClCl = CP(C=CC(=O)OCB(O)O)CCl + Cl | -26.8 | -25.9 |
| CP(C)C=CC(=O)OCB(O)O + O = CP(C)C(O)CC(=O)OCB(O)O | -9.1 | 2.4 |
| CP(C)C=CC(=O)OCB(O)O + C=CC=C = CP(C)C1CC=CCC1C(=O)OCB(O)O | -40.0 | -24.5 |
| CC(=O)Oc1ncsn1 + ClCl = CC(=O)Oc1nsc(Cl)n1 + Cl | -26.3 | -25.8 |
| CC(=O)Oc1ncsn1 + C = CC + O=COc1ncsn1 | 11.1 | 10.6 |
| CC(=O)Oc1ncsn1 + O[N+](=O)[O-] = CC(=O)Oc1nsc([N+](=O)[O-])n1 + O | -20.3 | -19.0 |
| CC(=O)Oc1ncsn1 + ClCl = O=C(CCl)Oc1ncsn1 + Cl | -22.1 | -21.4 |
| CC(=O)Oc1ncsn1 + O = CC(=O)O + Oc1ncsn1 | -6.3 | -7.2 |
| COc1ccc(-c2ccc(C#N)cc2)cc1 + ClCl = COc1ccc(-c2ccc(C#N)cc2Cl)cc1 + Cl | -26.5 | -25.8 |
| COc1ccc(-c2ccc(C#N)cc2)cc1 + ClCl = COc1ccc(-c2ccc(C#N)cc2)c(Cl)c1 + Cl | -27.5 | -26.9 |
| COc1ccc(-c2ccc(C#N)cc2)cc1 + C = C#N + COc1ccc(-c2ccc(C)cc2)cc1 | 9.5 | 8.3 |
| COc1ccc(-c2ccc(C#N)cc2)cc1 + O = COc1ccc(-c2ccc(C(N)=O)cc2)cc1 | -17.2 | -5.8 |
| COc1ccc(-c2ccc(C#N)cc2)cc1 + ClCl = N#Cc1ccc(-c2ccc(OCCl)cc2)cc1 + Cl | -29.8 | -29.0 |
| COc1ccc(-c2ccc(C#N)cc2)cc1 + O[N+](=O)[O-] = COc1ccc(-c2ccc(C#N)cc2)c([N+](=O)[O-])c1 + O | -25.6 | -24.0 |
| COc1ccc(-c2ccc(C#N)cc2)cc1 + O[N+](=O)[O-] = COc1ccc(-c2ccc(C#N)cc2)cc1[N+](=O)[O-] + O | -24.1 | -22.7 |
| COCNC(=O)c1cccc(S(C)(=O)=O)c1 + O = COCN + CS(=O)(=O)c1cccc(C(=O)O)c1 | 4.3 | 2.4 |
| COCNC(=O)c1cccc(S(C)(=O)=O)c1 + ClCl = COCNC(=O)c1cc(Cl)cc(S(C)(=O)=O)c1 + Cl | -27.4 | -26.9 |
| COCNC(=O)c1cccc(S(C)(=O)=O)c1 + ClCl = COCNC(=O)c1cc(S(C)(=O)=O)ccc1Cl + Cl | -25.6 | -25.1 |
| COCNC(=O)c1cccc(S(C)(=O)=O)c1 + C = COCNC=O + Cc1cccc(S(C)(=O)=O)c1 | 9.6 | 5.7 |
| COCNC(=O)c1cccc(S(C)(=O)=O)c1 + O[N+](=O)[O-] = COCNC(=O)c1ccc([N+](=O)[O-])c(S(C)(=O)=O)c1 + O | -21.9 | -20.2 |
| COCNC(=O)c1cccc(S(C)(=O)=O)c1 + ClCl = COC(Cl)NC(=O)c1cccc(S(C)(=O)=O)c1 + Cl | -31.5 | -31.0 |
| COCNC(=O)c1cccc(S(C)(=O)=O)c1 + ClCl = CS(=O)(=O)c1cccc(C(=O)NCOCCl)c1 + Cl | -30.9 | -29.7 |
| COCNC(=O)c1cccc(S(C)(=O)=O)c1 + O[N+](=O)[O-] = COCNC(=O)c1cccc(S(C)(=O)=O)c1[N+](=O)[O-] + O | -19.7 | -17.6 |
| N#Cc1ccc2cccc(C3CC3)c2c1 + [H][H] = CC(C)c1cccc2ccc(C#N)cc12 | -35.8 | -27.5 |
| N#Cc1ccc2cccc(C3CC3)c2c1 + O = NC(=O)c1ccc2cccc(C3CC3)c2c1 | -17.4 | -6.0 |
| N#Cc1ccc2cccc(C3CC3)c2c1 + O[N+](=O)[O-] = N#Cc1cc([N+](=O)[O-])c2cccc(C3CC3)c2c1 + O | -24.5 | -23.1 |
| N#Cc1ccc2cccc(C3CC3)c2c1 + C = C#N + Cc1ccc2cccc(C3CC3)c2c1 | 9.2 | 8.4 |
| N#Cc1ccc2cccc(C3CC3)c2c1 + ClCl = N#Cc1ccc2cccc(C3CC3)c2c1Cl + Cl | -20.8 | -19.7 |
| N#Cc1ccc2cccc(C3CC3)c2c1 + ClCl = N#Cc1ccc2cccc(C3(Cl)CC3)c2c1 + Cl | -28.6 | -27.6 |
| N#Cc1ccc2cccc(C3CC3)c2c1 + [H][H] = CCCc1cccc2ccc(C#N)cc12 | -35.8 | -28.0 |
| N#Cc1ccc2cccc(C3CC3)c2c1 + O[N+](=O)[O-] = N#Cc1ccc2cc([N+](=O)[O-])cc(C3CC3)c2c1 + O | -29.7 | -28.3 |
| Cc1ccc(O)nn1 + O[N+](=O)[O-] = Cc1nnc(O)cc1[N+](=O)[O-] + O | -24.0 | -22.2 |
| Cc1ccc(O)nn1 + ClCl = Cc1cc(Cl)c(O)nn1 + Cl | -26.9 | -26.4 |
| Cc1ccc(O)nn1 + O[N+](=O)[O-] = Cc1cc([N+](=O)[O-])c(O)nn1 + O | -23.3 | -21.9 |
| Cc1ccc(O)nn1 + ClCl = Oc1ccc(CCl)nn1 + Cl | -26.4 | -25.6 |
| Cc1ccc(O)nn1 + ClCl = Cc1nnc(O)cc1Cl + Cl | -28.9 | -27.9 |